## Vibrations (computed, gas phase, harmonic)

### Fc1ccc([C@@H]2CC[C@@H]2Cc2ccccc2)cc1, C17H17F

Vibrational wavenumbers, cm⁻¹: 26, 56, 61, 73, 77, 150, 163, 191, 242, 285, 336, 347, 360, 396, 411, 419, 450, 488, 510, 565, 597, 626, 631, 647, 708, 721, 744, 747, 820, 826, 828, 830, 855, 857, 902, 909, 923, 949, 954, 972, 973, 985, 1002, 1006, 1019, 1033, 1044, 1050, 1080, 1098, 1120, 1144, 1171, 1177, 1182, 1200, 1220, 1227, 1232, 1256, 1262, 1263, 1276, 1290, 1322, 1325, 1327, 1337, 1357, 1377, 1400, 1445, 1479, 1487, 1489, 1506, 1533, 1552, 1631, 1641, 1653, 1658, 3017, 3043, 3057, 3061, 3072, 3079, 3114, 3131, 3168, 3174, 3176, 3184, 3192, 3193, 3205, 3213, 3214
Zero-point energy: 770 kJ/mol
Entropy at 298.15 K (vibrations below 60 cm^-1 counted as 60): 512.6 J/(mol K)
Rotational constants (GHz): 0.535, 0.427, 0.277

### Fc1ccc([C@@H]2CC[C@H]2Cc2ccccc2)cc1, C17H17F

Vibrational wavenumbers, cm⁻¹: 31, 33, 50, 53, 82, 128, 162, 192, 237, 278, 337, 352, 358, 408, 412, 421, 426, 488, 534, 551, 578, 620, 628, 646, 709, 722, 738, 758, 814, 822, 824, 839, 850, 856, 894, 916, 926, 940, 955, 969, 973, 985, 1003, 1018, 1028, 1033, 1050, 1071, 1095, 1106, 1121, 1134, 1172, 1176, 1180, 1199, 1222, 1228, 1235, 1251, 1260, 1263, 1267, 1282, 1312, 1322, 1327, 1339, 1357, 1378, 1399, 1451, 1484, 1488, 1492, 1509, 1532, 1552, 1632, 1642, 1653, 1658, 3024, 3033, 3044, 3056, 3067, 3072, 3116, 3130, 3165, 3169, 3176, 3182, 3184, 3193, 3206, 3212, 3213
Zero-point energy: 770 kJ/mol
Entropy at 298.15 K (vibrations below 60 cm^-1 counted as 60): 515.9 J/(mol K)
Rotational constants (GHz): 0.515, 0.406, 0.267

### Fc1ccc([C@@H]2CC[C@H]2c2ccc(F)cc2)cc1, C16H14F2

Vibrational wavenumbers, cm⁻¹: 11, 33, 39, 80, 101, 141, 193, 199, 254, 295, 340, 368, 404, 415, 421, 424, 448, 487, 522, 544, 569, 593, 644, 645, 704, 730, 747, 780, 829, 831, 835, 838, 850, 852, 908, 932, 946, 957, 960, 976, 979, 991, 1018, 1034, 1034, 1086, 1093, 1119, 1123, 1177, 1178, 1220, 1223, 1237, 1246, 1250, 1261, 1265, 1267, 1272, 1314, 1318, 1322, 1326, 1368, 1395, 1440, 1453, 1490, 1510, 1553, 1554, 1640, 1642, 1658, 1659, 3031, 3053, 3063, 3068, 3120, 3134, 3177, 3179, 3180, 3189, 3212, 3214, 3214, 3215
Zero-point energy: 674 kJ/mol
Entropy at 298.15 K (vibrations below 60 cm^-1 counted as 60): 508.7 J/(mol K)
Rotational constants (GHz): 0.695, 0.219, 0.177

### cyanocyclobutane, N#CC1CCC1, C5H7N

Vibrational wavenumbers, cm⁻¹: 133, 175, 266, 522, 529, 583, 754, 792, 915, 942, 956, 966, 1044, 1084, 1137, 1212, 1248, 1251, 1264, 1283, 1284, 1367, 1488, 1495, 1520, 2287, 3078, 3082, 3083, 3094, 3136, 3146, 3154
Zero-point energy: 289 kJ/mol
Entropy at 298.15 K (vibrations below 60 cm^-1 counted as 60): 315.2 J/(mol K)
Rotational constants (GHz): 9.895, 2.395, 2.117

### N#C[C@@H]1CC[C@@H]1C#N, C6H6N2

Vibrational wavenumbers, cm⁻¹: 90, 109, 185, 208, 275, 442, 484, 525, 596, 683, 760, 812, 915, 948, 964, 1018, 1083, 1094, 1114, 1206, 1243, 1245, 1277, 1282, 1348, 1370, 1491, 1508, 2294, 2295, 3091, 3092, 3099, 3120, 3155, 3166
Zero-point energy: 285 kJ/mol
Entropy at 298.15 K (vibrations below 60 cm^-1 counted as 60): 356.0 J/(mol K)
Rotational constants (GHz): 2.679, 2.118, 1.362

### N#C[C@@H]1CC[C@H]1C#N, C6H6N2

Vibrational wavenumbers, cm⁻¹: 90, 136, 164, 207, 281, 469, 502, 529, 538, 584, 785, 809, 940, 953, 1001, 1034, 1085, 1101, 1109, 1226, 1238, 1247, 1273, 1278, 1341, 1393, 1494, 1512, 2291, 2294, 3091, 3092, 3098, 3110, 3155, 3166
Zero-point energy: 285 kJ/mol
Entropy at 298.15 K (vibrations below 60 cm^-1 counted as 60): 350.9 J/(mol K)
Rotational constants (GHz): 3.060, 1.629, 1.137